Proton affinities (calculated, isolated molecules, 298.15 K, machine-learned potential, ±2 kJ/mol):

COc1ccnc(O)c1:

ion formed	atom	proton affinity (kJ/mol)
COc1cc[nH+]c(O)c1	N	940
COc1ccnc([OH2+])c1	O	750
C[OH+]c1ccnc(O)c1	O	747

CP(C)c1ccnc(O)c1:

ion formed	atom	proton affinity (kJ/mol)
C[PH+](C)c1ccnc(O)c1	P	937
CP(C)c1cc[nH+]c(O)c1	N	937
CP(C)c1ccnc([OH2+])c1	O	751

CSc1ccnc(O)c1:

ion formed	atom	proton affinity (kJ/mol)
CSc1cc[nH+]c(O)c1	N	936
C[SH+]c1ccnc(O)c1	S	804
CSc1ccnc([OH2+])c1	O	748

Cc1ccc(-c2ccnc(O)c2)cc1:

ion formed	atom	proton affinity (kJ/mol)
Cc1ccc(-c2cc[nH+]c(O)c2)cc1	N	944
Cc1ccc(-c2ccnc([OH2+])c2)cc1	O	757

N#CCc1ccnc(O)c1:

ion formed	atom	proton affinity (kJ/mol)
N#CCc1cc[nH+]c(O)c1	N	902
[NH+]#CCc1ccnc(O)c1	N	784
N#CCc1ccnc([OH2+])c1	O	725

NCc1ccnc(O)c1:

ion formed	atom	proton affinity (kJ/mol)
NCc1cc[nH+]c(O)c1	N	943
[NH3+]Cc1ccnc(O)c1	N	900
NCc1ccnc([OH2+])c1	O	760